Computed conformers of C=C[C@H]1CCC[C@H](C(C)C)O1 (gas phase, atoms numbered as in the SMILES, hydrogens last, from a machine-learned potential, ±0.004 eV):

| conformer | shape | ΔE (eV) |
| --- | --- | --- |
| 1 | C1-C2-C3-C4 -145°; C6-C7-C8-C9 57°; C2 on C3 axial; C8 on C7 equatorial | 0.000 |
| 2 | C1-C2-C3-C4 17°; C6-C7-C8-C9 -64°; C2 on C3 axial; C8 on C7 equatorial | 0.009 |
| 3 | C1-C2-C3-C4 -122°; C6-C7-C8-C9 -175°; C2 on C3 equatorial; C8 on C7 axial | 0.018 |
| 4 | C1-C2-C3-C4 119°; C6-C7-C8-C9 172°; C2 on C3 axial; C8 on C7 equatorial | 0.051 |
| 5 | C1-C2-C3-C4 12°; C6-C7-C8-C9 -175°; C2 on C3 equatorial; C8 on C7 axial | 0.057 |